Calculated bonds broken and formed (gas phase, 298.15 K, bond dissociation enthalpies in kJ/mol, machine-learned potential, ±1.8 kJ/mol)

C=CC=NCC + Cl (hydrogen chloride) -> C=CCl (vinyl chloride) + C=NCC
Broken: C-C in C=CC=NCC 435, Cl-H in Cl (hydrogen chloride) 431
Formed: C-Cl in C=CCl (vinyl chloride) 396, C-H in C=NCC 405
ΔH = 866 - 801 = 65 kJ/mol